Conformers (calculated, isolated molecules, atoms numbered as in the SMILES, hydrogens last, machine-learned potential, ±0.004 eV):

C[S@@](=O)[C@@H]1O[C@@H]1c1ccc(C#N)cc1

| conformer | shape | ΔE (eV) |
| --- | --- | --- |
| 1 | C1-S2-C4-O5 153°; O5-C6-C7-C8 -4° | 0.000 |
| 2 | C1-S2-C4-O5 19°; O5-C6-C7-C8 42° | 0.127 |

C[S@@](=O)[C@@H]1O[C@H]1c1ccc(C#N)cc1

| conformer | shape | ΔE (eV) |
| --- | --- | --- |
| 1 | C1-S2-C4-O5 -58°; O5-C6-C7-C8 16° | 0.000 |
| 2 | C1-S2-C4-O5 162°; O5-C6-C7-C8 -162° | 0.107 |

C[S@@](=O)[C@H]1O[C@H]1c1ccc(C#N)cc1

| conformer | shape | ΔE (eV) |
| --- | --- | --- |
| 1 | C1-S2-C4-O5 74°; O5-C6-C7-C8 178° | 0.000 |
| 2 | C1-S2-C4-O5 -156°; O5-C6-C7-C8 178° | 0.123 |

N#C/C=C(\CN)C1CC1

| conformer | shape | ΔE (eV) |
| --- | --- | --- |
| 1 | C3-C4-C5-N6 115°; C4-C5-N6-H13 -72°; C3-C4-C7-C8 12° | 0.000 |
| 2 | C3-C4-C5-N6 142°; C4-C5-N6-H13 -167°; C3-C4-C7-C8 27° | 0.062 |